**Bond lengths and angles, computed (isolated molecules, atoms numbered as in the SMILES, hydrogens last)**

CN(CCl)C(=O)CC(F)(F)F

| bond | length (Å) |
| --- | --- |
| C1-N2 | 1.456 |
| N2-C3 | 1.414 |
| C3-Cl4 | 1.819 |
| N2-C5 | 1.375 |
| C5=O6 | 1.213 |
| C5-C7 | 1.522 |
| C7-C8 | 1.509 |
| C8-F9 | 1.330 |
| C8-F10 | 1.344 |
| C8-F11 | 1.336 |

| angle | value (degrees) |
| --- | --- |
| C1-N2-C3 | 116.4 |
| C1-N2-C5 | 117.7 |
| C3-N2-C5 | 123.0 |
| N2-C3-Cl4 | 112.8 |
| N2-C5-O6 | 122.1 |
| N2-C5-C7 | 118.1 |
| O6-C5-C7 | 119.8 |
| C5-C7-C8 | 113.1 |
| C7-C8-F9 | 112.3 |
| C7-C8-F10 | 112.1 |
| C7-C8-F11 | 110.4 |
| F9-C8-F10 | 107.1 |
| F9-C8-F11 | 107.7 |
| F10-C8-F11 | 106.9 |

CN(CCl)C(=O)CC1CC1

| bond | length (Å) |
| --- | --- |
| C1-N2 | 1.454 |
| N2-C3 | 1.408 |
| C3-Cl4 | 1.828 |
| N2-C5 | 1.387 |
| C5=O6 | 1.213 |
| C5-C7 | 1.518 |
| C7-C8 | 1.501 |
| C8-C9 | 1.497 |
| C9-C10 | 1.506 |
| C10-C8 | 1.502 |

| angle | value (degrees) |
| --- | --- |
| C1-N2-C3 | 116.6 |
| C1-N2-C5 | 118.1 |
| C3-N2-C5 | 121.9 |
| N2-C3-Cl4 | 113.2 |
| N2-C5-O6 | 120.9 |
| N2-C5-C7 | 116.8 |
| O6-C5-C7 | 122.2 |
| C5-C7-C8 | 111.7 |
| C7-C8-C9 | 118.8 |
| C7-C8-C10 | 118.6 |
| C9-C8-C10 | 60.3 |
| C8-C9-C10 | 60.0 |
| C9-C10-C8 | 59.7 |

CN(CCl)C(=O)CCl

| bond | length (Å) |
| --- | --- |
| C1-N2 | 1.455 |
| N2-C3 | 1.413 |
| C3-Cl4 | 1.820 |
| N2-C5 | 1.374 |
| C5=O6 | 1.213 |
| C5-C7 | 1.518 |
| C7-Cl8 | 1.785 |

| angle | value (degrees) |
| --- | --- |
| C1-N2-C3 | 116.9 |
| C1-N2-C5 | 118.3 |
| C3-N2-C5 | 122.2 |
| N2-C3-Cl4 | 112.7 |
| N2-C5-O6 | 122.5 |
| N2-C5-C7 | 117.5 |
| O6-C5-C7 | 119.9 |
| C5-C7-Cl8 | 111.5 |

CN(CCl)C(=O)CO

| bond | length (Å) |
| --- | --- |
| C1-N2 | 1.455 |
| N2-C3 | 1.414 |
| C3-Cl4 | 1.815 |
| N2-C5 | 1.369 |
| C5=O6 | 1.218 |
| C5-C7 | 1.522 |
| C7-O8 | 1.396 |

| angle | value (degrees) |
| --- | --- |
| C1-N2-C3 | 117.0 |
| C1-N2-C5 | 118.9 |
| C3-N2-C5 | 121.4 |
| N2-C3-Cl4 | 112.9 |
| N2-C5-O6 | 122.5 |
| N2-C5-C7 | 118.2 |
| O6-C5-C7 | 119.3 |
| C5-C7-O8 | 109.6 |

CN(CCl)C(=O)CP(C)C

| bond | length (Å) |
| --- | --- |
| C1-N2 | 1.454 |
| N2-C3 | 1.411 |
| C3-Cl4 | 1.824 |
| N2-C5 | 1.381 |
| C5=O6 | 1.217 |
| C5-C7 | 1.508 |
| C7-P8 | 1.859 |
| P8-C9 | 1.832 |
| P8-C10 | 1.834 |

| angle | value (degrees) |
| --- | --- |
| C1-N2-C3 | 116.7 |
| C1-N2-C5 | 118.6 |
| C3-N2-C5 | 122.5 |
| N2-C3-Cl4 | 113.1 |
| N2-C5-O6 | 121.3 |
| N2-C5-C7 | 117.6 |
| O6-C5-C7 | 121.0 |
| C5-C7-P8 | 111.8 |
| C7-P8-C9 | 98.9 |
| C7-P8-C10 | 97.9 |
| C9-P8-C10 | 99.9 |

CN(CCl)C(=O)Cc1ccccc1

| bond | length (Å) |
| --- | --- |
| C1-N2 | 1.454 |
| N2-C3 | 1.410 |
| C3-Cl4 | 1.825 |
| N2-C5 | 1.379 |
| C5=O6 | 1.216 |
| C5-C7 | 1.517 |
| C7-C8 | 1.511 |
| C8:C9 | 1.393 |
| C9:C10 | 1.392 |
| C10:C11 | 1.389 |
| C11:C12 | 1.392 |
| C12:C13 | 1.389 |
| C13:C8 | 1.396 |

| angle | value (degrees) |
| --- | --- |
| C1-N2-C3 | 116.8 |
| C1-N2-C5 | 119.0 |
| C3-N2-C5 | 122.4 |
| N2-C3-Cl4 | 113.1 |
| N2-C5-O6 | 121.5 |
| N2-C5-C7 | 117.2 |
| O6-C5-C7 | 121.2 |
| C5-C7-C8 | 112.7 |
| C7-C8-C9 | 120.5 |
| C7-C8-C13 | 120.5 |
| C9-C8-C13 | 119.0 |
| C8-C9-C10 | 120.7 |
| C9-C10-C11 | 120.0 |
| C10-C11-C12 | 119.7 |